## Reaction enthalpies from bond strengths (computed, isolated molecules, 298.15 K, bond dissociation enthalpies in kJ/mol, ±2 kJ/mol)

N#CCC(=O)C=CCC(N)=O + CCl -> CC=CCC(N)=O + N#CCC(=O)Cl: ΔH -9.0 kJ/mol
  broken: C-C in N#CCC(=O)C=CCC(N)=O 417.8, C-Cl in CCl 349.7
  formed: C-C in CC=CCC(N)=O 428.8, C-Cl in N#CCC(=O)Cl 347.7

N#CCC(=O)C=CCCc1ccccc1 + [H][H] -> CC=CC(=O)CC#N + Cc1ccccc1: ΔH -35.6 kJ/mol
  broken: C-C in N#CCC(=O)C=CCCc1ccccc1 256.3, H-H in [H][H] 435.4
  formed: C-H in CC=CC(=O)CC#N 352.6, C-H in Cc1ccccc1 374.7

N#CCC=CC(=O)CC#N + C -> CC(=O)C=CCC#N + CC#N: ΔH -11.2 kJ/mol
  broken: C-C in N#CCC=CC(=O)CC#N 310.6, C-H in C 438.0
  formed: C-C in CC(=O)C=CCC#N 356.7, C-H in CC#N 403.1

N#CCC=CC(=O)CCO + N -> NCO + CC(=O)C=CCC#N: ΔH 24.9 kJ/mol
  broken: C-C in N#CCC=CC(=O)CCO 345.4, N-H in N 448.6
  formed: C-N in NCO 368.7, C-H in CC(=O)C=CCC#N 400.4

N#CCC=CC(=O)CF + N -> NF + CC(=O)C=CCC#N: ΔH 186.3 kJ/mol
  broken: F-C in N#CCC=CC(=O)CF 429.9, N-H in N 448.6
  formed: F-N in NF 291.8, C-H in CC(=O)C=CCC#N 400.4

NC(=O)CC(=O)C=CCC(F)(F)F + O -> O=C(O)CC(=O)C=CCC(F)(F)F + N: ΔH 15.7 kJ/mol
  broken: C-N in NC(=O)CC(=O)C=CCC(F)(F)F 423.7, O-H in O 496.4
  formed: C-O in O=C(O)CC(=O)C=CCC(F)(F)F 455.8, N-H in N 448.6